Conformers, computed (isolated molecules, atoms numbered as in the SMILES, hydrogens last, machine-learned potential, ±0.4 kJ/mol)

**O=S(=O)(CCO)C1CC1**

conformer: shape | energy above the lowest (kJ/mol)
- 1: O1-S2-C4-C5 41°; S2-C4-C5-O6 -71°; C4-C5-O6-H14 55°; O1-S2-C7-C8 165°; hydrogen bond O6-H···O1 2.02 Å | 0.0
- 2: O1-S2-C4-C5 -78°; S2-C4-C5-O6 -76°; C4-C5-O6-H14 59°; O1-S2-C7-C8 -35°; hydrogen bond O6-H···O3 2.07 Å | 0.2
- 3: O1-S2-C4-C5 -52°; S2-C4-C5-O6 76°; C4-C5-O6-H14 -60°; O1-S2-C7-C8 33°; hydrogen bond O6-H···O1 2.08 Å | 0.5
- 4: O1-S2-C4-C5 -174°; S2-C4-C5-O6 68°; C4-C5-O6-H14 -51°; O1-S2-C7-C8 89°; hydrogen bond O6-H···O3 2.00 Å | 0.8
- 5: O1-S2-C4-C5 -39°; S2-C4-C5-O6 -70°; C4-C5-O6-H14 174°; O1-S2-C7-C8 -165° | 6.0

**O=S(=O)(CCO)c1ccccc1Cl**

- 1: O1-S2-C4-C5 -174°; S2-C4-C5-O6 72°; C4-C5-O6-H18 -55°; O1-S2-C7-C8 130°; hydrogen bond O6-H···O3 2.03 Å | 0.0
- 2: O1-S2-C4-C5 50°; S2-C4-C5-O6 -76°; C4-C5-O6-H18 60°; O1-S2-C7-C8 -131°; hydrogen bond O6-H···O1 2.09 Å | 2.5
- 3: O1-S2-C4-C5 -46°; S2-C4-C5-O6 68°; C4-C5-O6-H18 -55°; O1-S2-C7-C8 -150°; hydrogen bond O6-H···O1 2.08 Å | 8.4
- 4: O1-S2-C4-C5 -171°; S2-C4-C5-O6 -73°; C4-C5-O6-H18 172°; O1-S2-C7-C8 128° | 11.4
- 5: O1-S2-C4-C5 179°; S2-C4-C5-O6 178°; C4-C5-O6-H18 176°; O1-S2-C7-C8 -130° | 13.9

**O=S(=O)(CCO)c1cnc[nH]1**

- 1: O1-S2-C4-C5 42°; S2-C4-C5-O6 -72°; C4-C5-O6-H16 56°; O1-S2-C7-C8 -29°; hydrogen bond O6-H···O1 2.05 Å | 0.0
- 2: O1-S2-C4-C5 -178°; S2-C4-C5-O6 71°; C4-C5-O6-H16 -51°; O1-S2-C7-C8 -38°; hydrogen bond O6-H···O3 2.03 Å | 0.6
- 3: O1-S2-C4-C5 55°; S2-C4-C5-O6 -76°; C4-C5-O6-H16 59°; O1-S2-C7-C8 36°; hydrogen bond O6-H···O1 2.11 Å | 2.5
- 4: O1-S2-C4-C5 -157°; S2-C4-C5-O6 -70°; C4-C5-O6-H16 175°; O1-S2-C7-C8 8°; hydrogen bond N11-H···O6 2.03 Å | 4.8
- 5: O1-S2-C4-C5 165°; S2-C4-C5-O6 65°; C4-C5-O6-H16 72°; O1-S2-C7-C8 5°; hydrogen bond N11-H···O6 2.28 Å | 6.6

**O=S(=O)(CCO[C@]1(CCO)C[C@H]1OC(F)(F)F)c1cccnc1**

- 1: O1-S2-C4-C5 -163°; S2-C4-C5-O6 -55°; C4-C5-O6-C7 -170°; C5-O6-C7-C8 -62°; O6-C7-C8-C9 -53°; hydrogen bond O10-H···O3 1.97 Å | 0.0
- 2: O1-S2-C4-C5 31°; S2-C4-C5-O6 61°; C4-C5-O6-C7 175°; C5-O6-C7-C8 66°; O6-C7-C8-C9 44° | 3.7
- 3: O1-S2-C4-C5 69°; S2-C4-C5-O6 -78°; C4-C5-O6-C7 149°; C5-O6-C7-C8 76°; O6-C7-C8-C9 57°; hydrogen bond O10-H···O6 2.08 Å | 5.3
- 4: O1-S2-C4-C5 -41°; S2-C4-C5-O6 -72°; C4-C5-O6-C7 175°; C5-O6-C7-C8 70°; O6-C7-C8-C9 46° | 7.2
- 5: O1-S2-C4-C5 -69°; S2-C4-C5-O6 179°; C4-C5-O6-C7 -177°; C5-O6-C7-C8 -69°; O6-C7-C8-C9 -60° | 17.1

**O=S(=O)(CCO[C@]1(CCO)C[C@@H]1OC(F)(F)F)c1cccnc1**

- 1: O1-S2-C4-C5 175°; S2-C4-C5-O6 71°; C4-C5-O6-C7 174°; C5-O6-C7-C8 -73°; O6-C7-C8-C9 -61°; hydrogen bond O10-H···O6 2.07 Å | 0.0
- 2: O1-S2-C4-C5 171°; S2-C4-C5-O6 71°; C4-C5-O6-C7 177°; C5-O6-C7-C8 -66°; O6-C7-C8-C9 -47° | 6.3
- 3: O1-S2-C4-C5 45°; S2-C4-C5-O6 77°; C4-C5-O6-C7 -176°; C5-O6-C7-C8 83°; O6-C7-C8-C9 -171° | 7.9
- 4: O1-S2-C4-C5 -156°; S2-C4-C5-O6 -57°; C4-C5-O6-C7 -146°; C5-O6-C7-C8 -63°; O6-C7-C8-C9 -55°; hydrogen bond O10-H···N22 2.16 Å | 12.0
- 5: O1-S2-C4-C5 74°; S2-C4-C5-O6 177°; C4-C5-O6-C7 -138°; C5-O6-C7-C8 -71°; O6-C7-C8-C9 -63°; hydrogen bond O10-H···O6 2.10 Å | 12.7

**O=S(=O)(CCO[C@H]1CCN[C@H](CCO)C1)[C@H]1C[C@@H]2CC[C@H]2CCS1**

- 1: O1-S2-C4-C5 166°; S2-C4-C5-O6 69°; C4-C5-O6-C7 -168°; C5-O6-C7-C8 179°; N10-C11-C12-C13 -179°; O6 on C7 axial; C12 on C11 equatorial | 0.0
- 2: O1-S2-C4-C5 38°; S2-C4-C5-O6 69°; C4-C5-O6-C7 -157°; C5-O6-C7-C8 -52°; N10-C11-C12-C13 60°; O6 on C7 equatorial; C12 on C11 axial; hydrogen bond O14-H···N10 1.96 Å | 20.0
- 3: O1-S2-C4-C5 -63°; S2-C4-C5-O6 -178°; C4-C5-O6-C7 173°; C5-O6-C7-C8 72°; N10-C11-C12-C13 41°; O6 on C7 axial; C12 on C11 equatorial | 24.5
- 4: O1-S2-C4-C5 62°; S2-C4-C5-O6 -179°; C4-C5-O6-C7 180°; C5-O6-C7-C8 164°; N10-C11-C12-C13 179°; O6 on C7 equatorial; C12 on C11 axial | 25.8
- 5: O1-S2-C4-C5 -151°; S2-C4-C5-O6 180°; C4-C5-O6-C7 172°; C5-O6-C7-C8 -57°; N10-C11-C12-C13 62°; hydrogen bond O14-H···N10 1.98 Å | 31.1